# Conformers of C1CC[C@H]2[C@H](C1)CN[C@@H]1CCOC[C@@H]21, computed (gas phase, atoms numbered as in the SMILES, hydrogens last, ±0.4 kJ/mol)

| conformer | shape | ΔE (kJ/mol) |
| --- | --- | --- |
| 1 | differs in other angles | 0.0 |
| 2 | differs in other angles | 24.2 |
| 3 | differs in other angles | 26.4 |